Isomers, calculated (gas phase, 298.15 K, ±1.4 kJ/mol)

C16H19BrN2O2

isomer: relative enthalpy (kJ/mol)
C#C[C@](C)(c1cccc2c1CCO2)[C@H](Br)N(C)C/C=N/O: 0.0
C#C[C@](C)(c1cccc2c1CCO2)[C@@H](Br)N(C)C/C=N\O: 2.0
C#C[C@](C)(c1cccc2c1CCO2)[C@H](Br)N(C)C/C=N\O: 5.9
C#C[C@](C)(c1cccc2c1CCO2)[C@@H](Br)N(C)C/C=N/O: 7.2

C10H8FNO

C=C[C@H](N=C=O)c1ccc(F)cc1: 0.0
N#CC[C@H]1O[C@@H]1c1ccc(F)cc1: 68.3
N#Cc1ccc([C@H]2O[C@@H]2CF)cc1: 74.3
NC(=O)[C@H]1C=C1c1ccc(F)cc1: 90.8
NC(=O)C1=C[C@H]1c1ccc(F)cc1: 116.3

C14H22ClF2NO4Si

C[Si](C)(CC(F)(F)C=O)[C@H]1CC[C@@]2(COC(N)=O)O[C@H](Cl)C[C@@H]12: 0.0
C[Si](C)(CC(F)(F)C=O)[C@H]1CC[C@@]2(COC(N)=O)O[C@H](Cl)C[C@H]12: 60.7
C[Si](C)(CC(F)(F)C=O)[C@H]1CC[C@]2(COC(N)=O)O[C@H](Cl)C[C@@H]12: 77.9
C[Si](C)(CC(F)(F)C=O)[C@H]1CC[C@]2(COC(N)=O)O[C@@H](Cl)C[C@@H]12: 78.2